Vibrations, computed (isolated molecules, harmonic)

COC(=O)[C@@H]1CCC[C@H]2COC[C@@]21COC=O, C12H18O5

Frequencies (harmonic, cm-1): 31, 41, 49, 90, 94, 118, 156, 158, 174, 206, 220, 227, 253, 266, 290, 325, 354, 363, 373, 455, 469, 504, 553, 603, 658, 724, 757, 794, 816, 844, 882, 897, 914, 937, 950, 959, 988, 995, 1024, 1044, 1049, 1072, 1089, 1092, 1128, 1148, 1152, 1181, 1185, 1192, 1210, 1217, 1222, 1225, 1238, 1247, 1268, 1302, 1310, 1327, 1347, 1356, 1365, 1372, 1384, 1398, 1401, 1408, 1418, 1428, 1479, 1495, 1496, 1507, 1509, 1512, 1522, 1524, 1541, 1783, 1786, 3014, 3025, 3031, 3040, 3048, 3054, 3065, 3076, 3077, 3080, 3081, 3083, 3097, 3106, 3126, 3140, 3147, 3181
Zero-point energy: 8.116 eV
Entropy at 298.15 K (vibrations below 60 cm^-1 counted as 60): 538.6 J/(mol K)
Rotational constants (GHz): 0.539, 0.405, 0.341

COC(=O)[C@@H]1CCC[C@@H]2CSC[C@H]2C1, C11H18O2S

Frequencies (harmonic, cm-1): 30, 53, 72, 105, 131, 139, 157, 209, 238, 273, 285, 315, 323, 360, 367, 425, 470, 496, 551, 620, 652, 744, 756, 766, 781, 813, 865, 881, 909, 918, 936, 976, 1016, 1026, 1037, 1055, 1066, 1098, 1111, 1119, 1133, 1166, 1185, 1187, 1201, 1214, 1228, 1237, 1251, 1257, 1274, 1297, 1331, 1336, 1344, 1352, 1372, 1381, 1394, 1400, 1406, 1412, 1479, 1483, 1488, 1494, 1496, 1499, 1500, 1507, 1509, 1788, 2996, 3011, 3021, 3029, 3030, 3037, 3047, 3050, 3051, 3061, 3065, 3074, 3084, 3096, 3111, 3118, 3147, 3180
Zero-point energy: 7.622 eV
Entropy at 298.15 K (vibrations below 60 cm^-1 counted as 60): 492.6 J/(mol K)
Rotational constants (GHz): 1.101, 0.356, 0.294

COC(=O)[C@@H]1CCC[C@H]2CSC[C@@H]2C1, C11H18O2S

Frequencies (harmonic, cm-1): 30, 54, 67, 98, 129, 153, 165, 194, 235, 253, 285, 294, 326, 359, 377, 436, 469, 502, 548, 594, 672, 748, 760, 769, 781, 836, 846, 878, 906, 914, 931, 977, 1018, 1038, 1043, 1050, 1074, 1088, 1104, 1124, 1139, 1162, 1170, 1185, 1203, 1214, 1230, 1234, 1244, 1264, 1281, 1300, 1315, 1335, 1341, 1363, 1374, 1377, 1396, 1401, 1406, 1410, 1479, 1485, 1491, 1494, 1496, 1497, 1502, 1507, 1509, 1791, 2996, 3008, 3014, 3025, 3035, 3041, 3046, 3053, 3055, 3061, 3065, 3080, 3086, 3093, 3112, 3113, 3146, 3178
Zero-point energy: 7.620 eV
Entropy at 298.15 K (vibrations below 60 cm^-1 counted as 60): 494.4 J/(mol K)
Rotational constants (GHz): 1.204, 0.327, 0.272

COC(=O)[C@@H]1CCC[C@H]2CSC[C@H]2C1, C11H18O2S

Frequencies (harmonic, cm-1): 41, 64, 75, 85, 120, 157, 175, 206, 234, 274, 284, 332, 359, 379, 422, 448, 499, 522, 549, 624, 641, 718, 757, 783, 798, 831, 852, 871, 888, 908, 931, 967, 990, 1011, 1027, 1044, 1064, 1083, 1096, 1112, 1130, 1164, 1185, 1197, 1202, 1215, 1225, 1232, 1245, 1255, 1264, 1292, 1308, 1336, 1341, 1359, 1371, 1377, 1394, 1402, 1403, 1426, 1478, 1481, 1490, 1495, 1496, 1497, 1502, 1508, 1511, 1786, 3016, 3021, 3024, 3030, 3035, 3042, 3050, 3054, 3059, 3063, 3071, 3086, 3092, 3101, 3112, 3116, 3144, 3178
Zero-point energy: 7.630 eV
Entropy at 298.15 K (vibrations below 60 cm^-1 counted as 60): 488.8 J/(mol K)
Rotational constants (GHz): 0.939, 0.451, 0.342

COC(=O)[C@@H]1CCC[C@@H]2OC[C@@H](N(C)C)CC[C@@H]2C1, C15H27NO3

Frequencies (harmonic, cm-1): 30, 35, 57, 78, 88, 102, 142, 153, 165, 188, 206, 217, 249, 250, 262, 266, 270, 277, 315, 336, 351, 372, 385, 413, 438, 456, 480, 502, 529, 562, 584, 652, 698, 752, 786, 801, 836, 855, 881, 887, 903, 921, 953, 960, 990, 1003, 1032, 1039, 1057, 1068, 1074, 1081, 1088, 1108, 1108, 1123, 1133, 1152, 1164, 1176, 1186, 1189, 1198, 1209, 1214, 1229, 1239, 1252, 1260, 1266, 1292, 1299, 1312, 1318, 1339, 1347, 1350, 1360, 1367, 1378, 1385, 1394, 1396, 1403, 1406, 1412, 1421, 1431, 1447, 1473, 1478, 1485, 1490, 1490, 1495, 1496, 1498, 1499, 1503, 1506, 1509, 1515, 1519, 1525, 1792, 2946, 2958, 2986, 2998, 3006, 3025, 3027, 3028, 3030, 3034, 3039, 3046, 3053, 3062, 3070, 3071, 3072, 3076, 3077, 3080, 3087, 3104, 3110, 3120, 3125, 3143, 3175
Zero-point energy: 11.292 eV
Entropy at 298.15 K (vibrations below 60 cm^-1 counted as 60): 589.9 J/(mol K)
Rotational constants (GHz): 0.974, 0.157, 0.144

COC(=O)[C@@H]1CCC[C@@H]2OC[C@H](N(C)C)CC[C@H]2C1, C15H27NO3

Frequencies (harmonic, cm-1): 26, 43, 48, 65, 88, 106, 130, 159, 179, 195, 206, 239, 252, 254, 268, 279, 300, 301, 310, 330, 349, 364, 382, 398, 428, 432, 484, 509, 531, 571, 612, 652, 658, 752, 756, 798, 809, 849, 877, 902, 917, 923, 960, 984, 996, 1002, 1015, 1039, 1052, 1065, 1078, 1086, 1098, 1104, 1120, 1123, 1124, 1150, 1167, 1175, 1185, 1185, 1199, 1207, 1216, 1233, 1239, 1248, 1253, 1257, 1292, 1302, 1317, 1324, 1343, 1346, 1353, 1364, 1372, 1380, 1382, 1388, 1393, 1397, 1406, 1412, 1416, 1424, 1446, 1474, 1479, 1486, 1487, 1491, 1492, 1494, 1496, 1503, 1503, 1507, 1507, 1509, 1516, 1529, 1786, 2949, 2952, 2958, 2998, 3005, 3021, 3025, 3028, 3029, 3031, 3036, 3044, 3048, 3064, 3064, 3070, 3074, 3074, 3083, 3084, 3088, 3091, 3094, 3111, 3136, 3146, 3178
Zero-point energy: 11.288 eV
Entropy at 298.15 K (vibrations below 60 cm^-1 counted as 60): 588.8 J/(mol K)
Rotational constants (GHz): 0.695, 0.191, 0.167